Proton affinities (calculated, isolated molecules, 298.15 K, ±0.4 kcal/mol):

NCC=CP:

ion formed: atom, proton affinity (kcal/mol)
[NH3+]CC=CP: N, 219.9
NCC=C[PH3+]: P, 218.6

NCC(O)Cl:

[NH3+]CC(O)Cl: N, 214.4

C#CCCCOC(C)=O:

C#CCCCOC(C)=[OH+]: O, 201.4
C#CCCC[OH+]C(C)=O: O, 190.2

NCC1C=CC=CC=C1:

[NH3+]CC1C=CC=CC=C1: N, 224.7